Calculated bonds broken and formed (isolated molecules, 298.15 K, bond dissociation enthalpies in kJ/mol, ±2 kJ/mol):

CCOC1SCCS1 + Br -> CCBr + OC1SCCS1; broken C-O in CCOC1SCCS1 337, Br-H in Br 365; formed C-Br in CCBr 296, O-H in OC1SCCS1 419; ΔH 702 - 715 = -13 kJ/mol